Enthalpies of homolysis, computed (isolated molecules, 298.15 K, machine-learned potential, ±0.5 kcal/mol)

CS(=O)(=O)C1CCN(C=O)C1

{"bond": "C-H", "radicals_formed": "[CH2]S(=O)(=O)C1CCN(C=O)C1 + hydrogen atom ([H])", "enthalpy_of_homolysis_kcal_per_mol": 104.4}
{"bond": "C-H", "radicals_formed": "CS(=O)(=O)[C]1CCN(C=O)C1 + hydrogen atom ([H])", "enthalpy_of_homolysis_kcal_per_mol": 98.3}
{"bond": "C-H", "radicals_formed": "CS(=O)(=O)C1[CH]CN(C=O)C1 + hydrogen atom ([H])", "enthalpy_of_homolysis_kcal_per_mol": 97.2}
{"bond": "C-H", "radicals_formed": "CS(=O)(=O)C1CCN([C]=O)C1 + hydrogen atom ([H])", "enthalpy_of_homolysis_kcal_per_mol": 94.6}
{"bond": "C-H", "radicals_formed": "CS(=O)(=O)C1C[CH]N(C=O)C1 + hydrogen atom ([H])", "enthalpy_of_homolysis_kcal_per_mol": 92.1}
{"bond": "C-N", "radicals_formed": "CS(=O)(=O)C1CC[N]C1 + formyl radical ([CH]=O)", "enthalpy_of_homolysis_kcal_per_mol": 91.3}
{"bond": "C-H", "radicals_formed": "CS(=O)(=O)C1[CH]N(C=O)CC1 + hydrogen atom ([H])", "enthalpy_of_homolysis_kcal_per_mol": 88.7}
{"bond": "C-S", "radicals_formed": "methyl radical ([CH3]) + O=CN1CCC([S](=O)=O)C1", "enthalpy_of_homolysis_kcal_per_mol": 72.0}
{"bond": "C-S", "radicals_formed": "C[S](=O)=O + O=CN1C[CH]CC1", "enthalpy_of_homolysis_kcal_per_mol": 69.9}

NC=CC=CC1CO1

{"bond": "C-C", "radicals_formed": "[CH]=CN + [CH]=CC1CO1", "enthalpy_of_homolysis_kcal_per_mol": 119.9}
{"bond": "C-H", "radicals_formed": "NC=[C]C=CC1CO1 + hydrogen atom ([H])", "enthalpy_of_homolysis_kcal_per_mol": 111.3}
{"bond": "C-H", "radicals_formed": "NC=CC=[C]C1CO1 + hydrogen atom ([H])", "enthalpy_of_homolysis_kcal_per_mol": 111.0}
{"bond": "C-C", "radicals_formed": "[CH]=CC=CN + [CH]1CO1", "enthalpy_of_homolysis_kcal_per_mol": 109.3}
{"bond": "C-H", "radicals_formed": "N[C]=CC=CC1CO1 + hydrogen atom ([H])", "enthalpy_of_homolysis_kcal_per_mol": 107.6}
{"bond": "C-N", "radicals_formed": "amino radical ([NH2]) + [CH]=CC=CC1CO1", "enthalpy_of_homolysis_kcal_per_mol": 104.4}
{"bond": "C-H", "radicals_formed": "NC=CC=CC1[CH]O1 + hydrogen atom ([H])", "enthalpy_of_homolysis_kcal_per_mol": 102.7}
{"bond": "C-H", "radicals_formed": "NC=C[C]=CC1CO1 + hydrogen atom ([H])", "enthalpy_of_homolysis_kcal_per_mol": 99.6}
{"bond": "C-H", "radicals_formed": "NC=CC=C[C]1CO1 + hydrogen atom ([H])", "enthalpy_of_homolysis_kcal_per_mol": 88.4}
{"bond": "N-H", "radicals_formed": "[NH]C=CC=CC1CO1 + hydrogen atom ([H])", "enthalpy_of_homolysis_kcal_per_mol": 82.1}

NC(=O)C1CCCc2nnoc2OC1

{"bond": "N-H", "radicals_formed": "[NH]C(=O)C1CCCc2nnoc2OC1 + hydrogen atom ([H])", "enthalpy_of_homolysis_kcal_per_mol": 113.1}
{"bond": "C-N", "radicals_formed": "amino radical ([NH2]) + O=[C]C1CCCc2nnoc2OC1", "enthalpy_of_homolysis_kcal_per_mol": 100.1}
{"bond": "C-H", "radicals_formed": "NC(=O)C1[CH]Oc2onnc2CCC1 + hydrogen atom ([H])", "enthalpy_of_homolysis_kcal_per_mol": 98.6}
{"bond": "C-H", "radicals_formed": "NC(=O)C1[CH]CCc2nnoc2OC1 + hydrogen atom ([H])", "enthalpy_of_homolysis_kcal_per_mol": 98.1}
{"bond": "C-H", "radicals_formed": "NC(=O)C1C[CH]Cc2nnoc2OC1 + hydrogen atom ([H])", "enthalpy_of_homolysis_kcal_per_mol": 97.9}
{"bond": "C-H", "radicals_formed": "NC(=O)[C]1CCCc2nnoc2OC1 + hydrogen atom ([H])", "enthalpy_of_homolysis_kcal_per_mol": 90.4}
{"bond": "C-H", "radicals_formed": "NC(=O)C1CC[CH]c2nnoc2OC1 + hydrogen atom ([H])", "enthalpy_of_homolysis_kcal_per_mol": 90.4}
{"bond": "C-C", "radicals_formed": "N[C]=O + [CH]1CCCc2nnoc2OC1", "enthalpy_of_homolysis_kcal_per_mol": 84.0}

CC(C)OC(=O)CO

{"bond": "O-H", "radicals_formed": "CC(C)OC(=O)C[O] + hydrogen atom ([H])", "enthalpy_of_homolysis_kcal_per_mol": 109.9}
{"bond": "C-O", "radicals_formed": "CC(C)[O] + O=[C]CO", "enthalpy_of_homolysis_kcal_per_mol": 103.3}
{"bond": "C-H", "radicals_formed": "[CH2]C(C)OC(=O)CO + hydrogen atom ([H])", "enthalpy_of_homolysis_kcal_per_mol": 103.2}
{"bond": "C-H", "radicals_formed": "C[C](C)OC(=O)CO + hydrogen atom ([H])", "enthalpy_of_homolysis_kcal_per_mol": 99.6}
{"bond": "C-O", "radicals_formed": "isopropyl radical (C[CH]C) + [O]C(=O)CO", "enthalpy_of_homolysis_kcal_per_mol": 94.3}
{"bond": "C-O", "radicals_formed": "[CH2]C(=O)OC(C)C + hydroxyl radical ([OH])", "enthalpy_of_homolysis_kcal_per_mol": 91.2}
{"bond": "C-C", "radicals_formed": "CC(C)O[C]=O + [CH2]O", "enthalpy_of_homolysis_kcal_per_mol": 90.5}
{"bond": "C-C", "radicals_formed": "methyl radical ([CH3]) + C[CH]OC(=O)CO", "enthalpy_of_homolysis_kcal_per_mol": 90.3}
{"bond": "C-H", "radicals_formed": "CC(C)OC(=O)[CH]O + hydrogen atom ([H])", "enthalpy_of_homolysis_kcal_per_mol": 84.9}

N#Cc1ccc2ccc([N+](=O)[O-])cc2n1

{"bond": "C-C", "radicals_formed": "[C]#N + O=[N+]([O-])c1ccc2cc[c]nc2c1", "enthalpy_of_homolysis_kcal_per_mol": 124.0}
{"bond": "C-H", "radicals_formed": "N#Cc1ccc2ccc([N+](=O)[O-])[c]c2n1 + hydrogen atom ([H])", "enthalpy_of_homolysis_kcal_per_mol": 118.4}
{"bond": "C-H", "radicals_formed": "N#Cc1ccc2c[c]c([N+](=O)[O-])cc2n1 + hydrogen atom ([H])", "enthalpy_of_homolysis_kcal_per_mol": 116.1}
{"bond": "C-H", "radicals_formed": "N#Cc1[c]cc2ccc([N+](=O)[O-])cc2n1 + hydrogen atom ([H])", "enthalpy_of_homolysis_kcal_per_mol": 115.1}
{"bond": "C-H", "radicals_formed": "N#Cc1ccc2[c]cc([N+](=O)[O-])cc2n1 + hydrogen atom ([H])", "enthalpy_of_homolysis_kcal_per_mol": 114.0}
{"bond": "C-H", "radicals_formed": "N#Cc1c[c]c2ccc([N+](=O)[O-])cc2n1 + hydrogen atom ([H])", "enthalpy_of_homolysis_kcal_per_mol": 113.6}
{"bond": "C-N", "radicals_formed": "N#Cc1ccc2cc[c]cc2n1 + O=[N+][O-]", "enthalpy_of_homolysis_kcal_per_mol": 71.5}